# Conformers (calculated, isolated molecules, atoms numbered as in the SMILES, hydrogens last, from a machine-learned potential, ±0.004 eV)

## OB(O)/C(=N/[C@@H]1CC[C@H]2CCCC[C@@H]21)c1cnnc2ocnc12

| conformer | shape | relative energy (eV) |
| --- | --- | --- |
| 1 | H24-O1-B2-O3 -179°; O1-B2-O3-H25 0°; O1-B2-C4-N5 -2°; C4-N5-C6-C7 -122°; B2-C4-C15-C16 53°; C8 on C9 equatorial; C6 on C14 equatorial; hydrogen bond O1-H···N5 2.19 Å | 0.000 |
| 2 | H24-O1-B2-O3 1°; O1-B2-O3-H25 179°; O1-B2-C4-N5 -178°; C4-N5-C6-C7 -128°; B2-C4-C15-C16 -107°; C8 on C9 equatorial; C6 on C14 equatorial; hydrogen bond O3-H···N5 2.23 Å | 0.016 |
| 3 | H24-O1-B2-O3 -173°; O1-B2-O3-H25 169°; O1-B2-C4-N5 -24°; C4-N5-C6-C7 -111°; B2-C4-C15-C16 -133°; C8 on C9 equatorial; C6 on C14 equatorial; hydrogen bond O1-H···N5 2.23 Å; hydrogen bond O3-H···N22 1.93 Å | 0.055 |
| 4 | H24-O1-B2-O3 -179°; O1-B2-O3-H25 180°; O1-B2-C4-N5 -180°; C4-N5-C6-C7 -120°; B2-C4-C15-C16 59°; C8 on C9 equatorial; C6 on C14 equatorial; hydrogen bond O3-H···N5 2.19 Å | 0.116 |

## OB(O)/C(=N\[C@@H]1CC[C@@H]2CCCC[C@@H]21)c1cnnc2ocnc12

| conformer | shape | relative energy (eV) |
| --- | --- | --- |
| 1 | H24-O1-B2-O3 -180°; O1-B2-O3-H25 4°; O1-B2-C4-N5 89°; C4-N5-C6-C7 -133°; B2-C4-C15-C16 -179°; C8 on C9 equatorial; C6 on C14 axial | 0.000 |
| 2 | H24-O1-B2-O3 -6°; O1-B2-O3-H25 5°; O1-B2-C4-N5 97°; C4-N5-C6-C7 -131°; B2-C4-C15-C16 174° | 0.258 |
| 3 | H24-O1-B2-O3 0°; O1-B2-O3-H25 -1°; O1-B2-C4-N5 105°; C4-N5-C6-C7 -132°; B2-C4-C15-C16 38° | 0.413 |

## OB(O)/C(=N\[C@@H]1CC[C@@H]2CCCC[C@H]21)c1cnnc2ocnc12

| conformer | shape | relative energy (eV) |
| --- | --- | --- |
| 1 | H24-O1-B2-O3 -180°; O1-B2-O3-H25 0°; O1-B2-C4-N5 72°; C4-N5-C6-C7 -121°; B2-C4-C15-C16 -41°; C8 on C9 equatorial; C6 on C14 equatorial | 0.000 |
| 2 | H24-O1-B2-O3 0°; O1-B2-O3-H25 0°; O1-B2-C4-N5 82°; C4-N5-C6-C7 -125°; B2-C4-C15-C16 -36°; C8 on C9 equatorial; C6 on C14 equatorial | 0.142 |
| 3 | H24-O1-B2-O3 -5°; O1-B2-O3-H25 5°; O1-B2-C4-N5 79°; C4-N5-C6-C7 -116°; B2-C4-C15-C16 -171° | 0.223 |
| 4 | H24-O1-B2-O3 1°; O1-B2-O3-H25 0°; O1-B2-C4-N5 94°; C4-N5-C6-C7 -123°; B2-C4-C15-C16 34° | 0.401 |

## O=C(O)C[C@@H]1CCC=C1CO

| conformer | shape | relative energy (eV) |
| --- | --- | --- |
| 1 | O1-C2-O3-H12 0°; O1-C2-C4-C5 8°; C2-C4-C5-C6 -166°; C8-C9-C10-O11 108°; C9-C10-O11-H23 71°; hydrogen bond O11-H···O1 1.96 Å | 0.000 |
| 2 | O1-C2-O3-H12 1°; O1-C2-C4-C5 -80°; C2-C4-C5-C6 62°; C8-C9-C10-O11 -124°; C9-C10-O11-H23 49° | 0.040 |
| 3 | O1-C2-O3-H12 1°; O1-C2-C4-C5 -76°; C2-C4-C5-C6 62°; C8-C9-C10-O11 125°; C9-C10-O11-H23 -60° | 0.089 |
| 4 | O1-C2-O3-H12 0°; O1-C2-C4-C5 111°; C2-C4-C5-C6 -58°; C8-C9-C10-O11 124°; C9-C10-O11-H23 -58° | 0.092 |
| 5 | O1-C2-O3-H12 0°; O1-C2-C4-C5 71°; C2-C4-C5-C6 58°; C8-C9-C10-O11 123°; C9-C10-O11-H23 -62° | 0.102 |

## C[Si](C)(C)c1ccc(C(=O)Nc2ccnnc2)cc1

| conformer | shape | relative energy (eV) |
| --- | --- | --- |
| 1 | C1-Si2-C5-C6 127°; C7-C8-C9-O10 25°; C8-C9-N11-C12 -179°; C9-N11-C12-C13 7° | 0.000 |
| 2 | C1-Si2-C5-C6 -4°; C7-C8-C9-O10 -25°; C8-C9-N11-C12 -179°; C9-N11-C12-C13 168° | 0.066 |
| 3 | C1-Si2-C5-C6 6°; C7-C8-C9-O10 39°; C8-C9-N11-C12 29°; C9-N11-C12-C13 16° | 0.190 |
| 4 | C1-Si2-C5-C6 174°; C7-C8-C9-O10 139°; C8-C9-N11-C12 -27°; C9-N11-C12-C13 160° | 0.210 |
| 5 | C1-Si2-C5-C6 163°; C7-C8-C9-O10 37°; C8-C9-N11-C12 27°; C9-N11-C12-C13 -159° | 0.214 |

## CN/C(C)=C\c1cnc(Cl)c(O)c1F

| conformer | shape | relative energy (eV) |
| --- | --- | --- |
| 1 | C1-N2-C3-C4 -29°; C3-C5-C6-C7 37°; C9-C11-O12-H24 0° | 0.000 |
| 2 | C1-N2-C3-C4 -145°; C3-C5-C6-C7 39°; C9-C11-O12-H24 0° | 0.053 |
| 3 | C1-N2-C3-C4 -29°; C3-C5-C6-C7 38°; C9-C11-O12-H24 -180° | 0.058 |